Computed conformers (isolated molecules, atoms numbered as in the SMILES, hydrogens last, from a machine-learned potential, ±0.004 eV)

**CC(=O)N[C@H]1CC[C@@H](c2ccc(F)cc2)CC1**

conformer  shape                                                                                     energy above the lowest (eV)
1          C1-C2-N4-C5 179°; C2-N4-C5-C6 78°; C7-C8-C9-C10 61°; N4 on C5 axial; C9 on C8 equatorial  0.000
2          C1-C2-N4-C5 10°; C2-N4-C5-C6 85°; C7-C8-C9-C10 61°; N4 on C5 axial; C9 on C8 equatorial   0.115
3          C1-C2-N4-C5 2°; C2-N4-C5-C6 74°; C7-C8-C9-C10 -123°; N4 on C5 axial; C9 on C8 equatorial  0.134
4          C1-C2-N4-C5 178°; C2-N4-C5-C6 158°; C7-C8-C9-C10 55°                                      0.228

**CC(=O)N[C@H]1CC[C@H](c2ccc(F)cc2)CC1**

conformer  shape                                                                                            energy above the lowest (eV)
1          C1-C2-N4-C5 -180°; C2-N4-C5-C6 82°; C7-C8-C9-C10 119°; N4 on C5 equatorial; C9 on C8 equatorial  0.000
2          C1-C2-N4-C5 -12°; C2-N4-C5-C6 152°; C7-C8-C9-C10 117°; N4 on C5 equatorial; C9 on C8 equatorial  0.115
3          C1-C2-N4-C5 -178°; C2-N4-C5-C6 157°; C7-C8-C9-C10 -71°                                           0.300
4          C1-C2-N4-C5 -177°; C2-N4-C5-C6 163°; C7-C8-C9-C10 123°                                           0.312